## Bonds broken and formed (calculated, gas phase, 298.15 K, bond dissociation enthalpies in kJ/mol, from a machine-learned potential, ±2 kJ/mol)

COCC(CO)c1ccco1 + F (hydrogen fluoride) -> CF (fluoromethane) + OCC(CO)c1ccco1
Broken: C-O in COCC(CO)c1ccco1 355, F-H in F (hydrogen fluoride) 570
Formed: C-F in CF (fluoromethane) 461, O-H in OCC(CO)c1ccco1 447
ΔH = 925 - 908 = 17 kJ/mol